## Computed bonds broken and formed (gas phase, 298.15 K, bond dissociation enthalpies in kcal/mol, machine-learned potential, ±0.5 kcal/mol)

NC(CCl)CC1CCC1 + ClCl → Cl + NC(Cl)(CCl)CC1CCC1
Broken: H-C in NC(CCl)CC1CCC1 88.8, Cl-Cl in ClCl 57.8
Formed: H-Cl in Cl 103.0, C-Cl in NC(Cl)(CCl)CC1CCC1 78.6
ΔH = 146.6 - 181.6 = -35.0 kcal/mol

NC(CCl)CCO + CCl → CO + NC(CCl)CCCl
Broken: O-C in NC(CCl)CCO 96.6, C-Cl in CCl 83.6
Formed: O-C in CO 91.8, C-Cl in NC(CCl)CCCl 85.3
ΔH = 180.2 - 177.1 = 3.1 kcal/mol

NC(CCl)Cc1ccccc1 + OO → NC(O)(CCl)Cc1ccccc1 + O
Broken: C-H in NC(CCl)Cc1ccccc1 88.9, O-O in OO 50.1
Formed: C-O in NC(O)(CCl)Cc1ccccc1 91.6, H-O in O 118.6
ΔH = 139.0 - 210.2 = -71.2 kcal/mol

NC(CF)CC(=O)O + N → NC(=O)CC(N)CF + O
Broken: C-O in NC(CF)CC(=O)O 110.1, N-H in N 107.2
Formed: C-N in NC(=O)CC(N)CF 100.3, O-H in O 118.6
ΔH = 217.3 - 218.9 = -1.6 kcal/mol

NC(CF)CC1CC1 + Br → NC(CF)CBr + C1CC1
Broken: C-C in NC(CF)CC1CC1 98.7, Br-H in Br 87.2
Formed: C-Br in NC(CF)CBr 71.1, C-H in C1CC1 108.7
ΔH = 185.9 - 179.8 = 6.1 kcal/mol